Electron affinities of radicals (calculated, gas phase, 298.15 K, from a machine-learned potential, ±2 kJ/mol):

radical: anion, electron affinity (kJ/mol)
- CN(C)[C](N[Si](C)(C)C)C(=O)O: CN(C)[C-](N[Si](C)(C)C)C(=O)O, 115